Calculated vibrations (isolated molecules, harmonic):

O=C(N[C@@H]1CC[C@H]2CSCC[C@H]2N1)c1nnnc2ccccc12, C16H19N5OS:

Harmonic vibrations (cm^-1): 13, 25, 38, 64, 83, 106, 143, 158, 173, 180, 197, 222, 258, 291, 304, 320, 350, 358, 375, 413, 423, 451, 454, 482, 501, 523, 534, 550, 583, 609, 613, 666, 674, 683, 694, 727, 760, 780, 800, 804, 828, 834, 836, 843, 872, 895, 906, 924, 937, 945, 982, 1000, 1013, 1016, 1023, 1036, 1039, 1053, 1064, 1097, 1111, 1122, 1144, 1154, 1165, 1177, 1182, 1202, 1230, 1236, 1246, 1255, 1266, 1271, 1284, 1297, 1311, 1331, 1341, 1350, 1350, 1352, 1374, 1387, 1403, 1409, 1418, 1420, 1462, 1466, 1475, 1486, 1490, 1508, 1509, 1511, 1549, 1569, 1611, 1658, 1735, 2980, 3020, 3022, 3031, 3036, 3040, 3044, 3052, 3084, 3094, 3098, 3108, 3111, 3192, 3204, 3218, 3252, 3464, 3575
Zero-point energy: 215.8 kcal/mol
Entropy at 298.15 K (vibrations below 60 cm^-1 counted as 60): 587.7 J/(mol K)
Rotational constants (GHz): 0.773, 0.089, 0.084

O=[N+]([O-])c1ccc(/C=N/c2ccnc3ccccc23)nc1, C15H10N4O2:

Harmonic vibrations (cm^-1): 23, 31, 46, 53, 77, 125, 161, 171, 183, 208, 269, 286, 330, 385, 422, 424, 440, 475, 482, 508, 523, 533, 568, 601, 606, 638, 663, 697, 729, 761, 779, 783, 802, 825, 840, 863, 880, 886, 890, 909, 970, 976, 984, 1001, 1005, 1015, 1032, 1035, 1056, 1103, 1125, 1157, 1158, 1171, 1235, 1251, 1272, 1284, 1286, 1309, 1331, 1366, 1386, 1404, 1422, 1425, 1454, 1497, 1507, 1545, 1585, 1613, 1625, 1628, 1647, 1664, 1685, 3078, 3164, 3186, 3197, 3199, 3209, 3214, 3219, 3221, 3235
Zero-point energy: 143.0 kcal/mol
Entropy at 298.15 K (vibrations below 60 cm^-1 counted as 60): 539.6 J/(mol K)
Rotational constants (GHz): 0.960, 0.113, 0.104

O=[N+]([O-])c1ccc(/C=N\c2ccnc3ccccc23)nc1, C15H10N4O2:

Harmonic vibrations (cm^-1): 18, 26, 39, 57, 77, 117, 142, 178, 194, 246, 273, 302, 354, 380, 420, 434, 466, 474, 481, 513, 521, 543, 560, 615, 616, 636, 658, 716, 724, 743, 777, 785, 802, 825, 838, 866, 867, 875, 886, 896, 960, 977, 977, 985, 1006, 1008, 1031, 1035, 1052, 1096, 1133, 1156, 1167, 1171, 1233, 1236, 1262, 1283, 1294, 1306, 1323, 1387, 1394, 1404, 1418, 1432, 1455, 1496, 1502, 1544, 1586, 1612, 1624, 1627, 1648, 1662, 1710, 3139, 3163, 3186, 3195, 3201, 3206, 3213, 3218, 3220, 3235
Zero-point energy: 143.1 kcal/mol
Entropy at 298.15 K (vibrations below 60 cm^-1 counted as 60): 536.2 J/(mol K)
Rotational constants (GHz): 0.618, 0.166, 0.157